# Electron affinities of radicals, calculated (isolated molecules, 298.15 K, ±0.6 kcal/mol)

| radical | anion | electron affinity (kcal/mol) |
| --- | --- | --- |
| [CH2]C(=O)Oc1cnc(C(=O)O)nc1 | [CH2-]C(=O)Oc1cnc(C(=O)O)nc1 | 69.2 |
| CC(=O)Oc1cnc(C([O])=O)nc1 | CC(=O)Oc1cnc(C(=O)[O-])nc1 | 84.3 |
| [CH2]C(=O)Oc1cnc(C(C)(C)C)nc1 | [CH2-]C(=O)Oc1cnc(C(C)(C)C)nc1 | 57.6 |
| [CH2]C(=O)Oc1cnc(C)nc1 | [CH2-]C(=O)Oc1cnc(C)nc1 | 57.0 |
| [CH2]C(=O)Oc1cnc(C=O)nc1 | [CH2-]C(=O)Oc1cnc(C=O)nc1 | 65.5 |